**Calculated isomers (gas phase, 298.15 K, machine-learned potential, ±0.013 eV)**

C17H23NO3S:

isomer	relative enthalpy (eV)
O=S(=O)(N[C@@H]1CC[C@@H]2C[C@@H]3CC[C@H]3O[C@@H]2C1)c1ccccc1	0.500
O=S(=O)(N[C@@H]1CC[C@@H]2C[C@H]3CC[C@@H]3O[C@H]2C1)c1ccccc1	0.494
O=S(=O)(N[C@@H]1CC[C@@H]2C[C@@H]3CC[C@@H]3O[C@@H]2C1)c1ccccc1	0.081
O=S(=O)(N[C@@H]1CC[C@@H]2C[C@@H]3CC[C@@H]3O[C@H]2C1)c1ccccc1	0.000

C12H19NO5S2:

isomer	relative enthalpy (eV)
O=[N+]([O-])[C@@](O)([C@@H]1C[C@H]2CSCO[C@H]2O1)[C@@H]1CCCCS1	0.080
O=[N+]([O-])[C@@](O)([C@@H]1CCCCS1)[C@H]1C[C@@H]2CSCO[C@@H]2O1	0.070
O=[N+]([O-])[C@@](O)([C@@H]1CCCCS1)[C@H]1C[C@H]2CSCO[C@H]2O1	0.044
O=[N+]([O-])[C@@](O)([C@H]1C[C@@H]2CSCO[C@@H]2O1)[C@H]1CCCCS1	0.000